## Bonds broken and formed (calculated, gas phase, 298.15 K, bond dissociation enthalpies in kJ/mol, machine-learned potential, ±2 kJ/mol)

CCC(O)CCF + BrBr -> FCCBr + CCC(O)Br
Broken: C-C in CCC(O)CCF 369, Br-Br in BrBr 192
Formed: C-Br in FCCBr 293, C-Br in CCC(O)Br 295
ΔH = 561 - 588 = -27 kJ/mol

CCCC(N)CCSC + S -> CSCCS + CCCCN
Broken: C-C in CCCC(N)CCSC 342, S-H in S 380
Formed: C-S in CSCCS 311, C-H in CCCCN 385
ΔH = 722 - 696 = 26 kJ/mol

CCCC(S)CN(C)C + Cl -> CN(C)CCl + CCCCS
Broken: C-C in CCCC(S)CN(C)C 314, Cl-H in Cl 431
Formed: C-Cl in CN(C)CCl 343, C-H in CCCCS 392
ΔH = 745 - 735 = 10 kJ/mol